**Conformers, computed (isolated molecules, atoms numbered as in the SMILES, hydrogens last, ±0.004 eV)**

**COC(=O)[C@@H](Cl)c1cnc(/C=N\O)nc1C(C)=O**

| conformer | shape | ΔE (eV) |
| --- | --- | --- |
| 1 | C1-O2-C3-O4 -1°; O2-C3-C5-Cl6 73°; C3-C5-C7-C8 -116°; N9-C10-C11-N12 0°; C11-N12-O13-H25 0°; hydrogen bond O13-H···N9 1.77 Å | 0.000 |
| 2 | C1-O2-C3-O4 -1°; O2-C3-C5-Cl6 73°; C3-C5-C7-C8 -114°; N9-C10-C11-N12 -1°; C11-N12-O13-H25 0°; hydrogen bond O13-H···N9 1.77 Å | 0.000 |
| 3 | C1-O2-C3-O4 -1°; O2-C3-C5-Cl6 74°; C3-C5-C7-C8 -107°; N9-C10-C11-N12 0°; C11-N12-O13-H25 0°; hydrogen bond O13-H···N9 1.77 Å | 0.001 |
| 4 | C1-O2-C3-O4 -1°; O2-C3-C5-Cl6 74°; C3-C5-C7-C8 -108°; N9-C10-C11-N12 -179°; C11-N12-O13-H25 -1°; hydrogen bond O13-H···N14 1.76 Å | 0.020 |
| 5 | C1-O2-C3-O4 6°; O2-C3-C5-Cl6 26°; C3-C5-C7-C8 125°; N9-C10-C11-N12 0°; C11-N12-O13-H25 0°; hydrogen bond O13-H···N9 1.77 Å | 0.098 |

**COC(=O)[C@@](F)(CNc1cncnc1)Cc1nnon1**

| conformer | shape | ΔE (eV) |
| --- | --- | --- |
| 1 | C1-O2-C3-O4 4°; O2-C3-C5-F6 -15°; C3-C5-C7-N8 -64°; C5-C7-N8-C9 79°; C7-N8-C9-C10 34° | 0.000 |
| 2 | C1-O2-C3-O4 2°; O2-C3-C5-F6 -9°; C3-C5-C7-N8 -66°; C5-C7-N8-C9 77°; C7-N8-C9-C10 -143° | 0.004 |
| 3 | C1-O2-C3-O4 -3°; O2-C3-C5-F6 9°; C3-C5-C7-N8 67°; C5-C7-N8-C9 179°; C7-N8-C9-C10 -16°; hydrogen bond N8-H···O4 2.10 Å | 0.023 |
| 4 | C1-O2-C3-O4 -2°; O2-C3-C5-F6 16°; C3-C5-C7-N8 66°; C5-C7-N8-C9 177°; C7-N8-C9-C10 -16°; hydrogen bond N8-H···O4 2.09 Å | 0.024 |
| 5 | C1-O2-C3-O4 2°; O2-C3-C5-F6 -6°; C3-C5-C7-N8 -58°; C5-C7-N8-C9 180°; C7-N8-C9-C10 163° | 0.034 |